## Calculated reaction thermochemistry (isolated molecules, 298.15 K, from a machine-learned potential, ±3 kJ/mol)

{"reaction": "O=C1CCC(O)CC1Cl + ClCl ⇌ O=C1CCC(O)C(Cl)C1Cl + Cl", "type": "chlorination of a saturated carbon", "delta_h_kj_per_mol": -125}
{"reaction": "O=C1CCC(O)CC1Cl + [H][H] ⇌ OC1CCC(O)C(Cl)C1", "type": "hydrogenation of the C=O bond", "delta_h_kj_per_mol": -83}
{"reaction": "O=C1CCC(O)CC1F + NO ⇌ ON=C1CCC(O)CC1F + O", "type": "oxime formation", "delta_h_kj_per_mol": -55}
{"reaction": "O=C1CCC(O)CC1F ⇌ O=C1CCC(=O)C(F)C1 + [H][H]", "type": "loss of hydrogen from the alcohol", "delta_h_kj_per_mol": 70}
{"reaction": "O=C1CCC(O)CC1c1ccccc1 + ClCl ⇌ O=C1CCC(O)CC1(Cl)c1ccccc1 + Cl", "type": "chlorination of a saturated carbon", "delta_h_kj_per_mol": -113}
{"reaction": "O=C1CCC(O)CC1c1ccccc1 ⇌ O=C1CCC=CC1c1ccccc1 + O", "type": "loss of water", "delta_h_kj_per_mol": 39}
{"reaction": "O=C1CCC(S)CC1C(F)(F)F + NO ⇌ ON=C1CCC(S)CC1C(F)(F)F + O", "type": "oxime formation", "delta_h_kj_per_mol": -46}
{"reaction": "O=C1CCC(S)CC1C(F)(F)F + C ⇌ CC1CC(S)CCC1=O + FC(F)F", "type": "exchange of groups with methane", "delta_h_kj_per_mol": 19}
{"reaction": "O=C1CCC(S)CC1CO + C ⇌ CC1CC(S)CCC1=O + CO", "type": "exchange of groups with methane", "delta_h_kj_per_mol": 31}
{"reaction": "O=C1CCC(S)CC1CO + CO ⇌ COC1(O)CCC(S)CC1CO", "type": "addition of methanol to the carbonyl group", "delta_h_kj_per_mol": -47}
{"reaction": "O=C1CCC(S)CC1Cc1ccccc1 + C ⇌ CC1CC(S)CCC1=O + Cc1ccccc1", "type": "exchange of groups with methane", "delta_h_kj_per_mol": 13}
{"reaction": "O=C1CCC(S)CC1Cc1ccccc1 + ClCl ⇌ O=C1CC(Cl)C(S)CC1Cc1ccccc1 + Cl", "type": "chlorination of a saturated carbon", "delta_h_kj_per_mol": -127}
{"reaction": "O=C1CCC(S)CC1Cl + NO ⇌ ON=C1CCC(S)CC1Cl + O", "type": "oxime formation", "delta_h_kj_per_mol": -41}
{"reaction": "O=C1CCC(S)CC1Cl + [H][H] ⇌ OC1CCC(S)CC1Cl", "type": "hydrogenation of the C=O bond", "delta_h_kj_per_mol": -82}
{"reaction": "O=C1CCC(S)CC1S + ClCl ⇌ O=C1CCC(S)(Cl)CC1S + Cl", "type": "chlorination of a saturated carbon", "delta_h_kj_per_mol": -125}
{"reaction": "O=C1CCC(S)CC1S + ClCl ⇌ O=C1CCC(S)C(Cl)C1S + Cl", "type": "chlorination of a saturated carbon", "delta_h_kj_per_mol": -122}
{"reaction": "O=C1CCC(S)CC1c1ccccc1 + CO ⇌ COC1(O)CCC(S)CC1c1ccccc1", "type": "addition of methanol to the carbonyl group", "delta_h_kj_per_mol": -54}
{"reaction": "O=C1CCC(S)CC1c1ccccc1 + O ⇌ OC1(O)CCC(S)CC1c1ccccc1", "type": "hydration of the carbonyl group", "delta_h_kj_per_mol": -38}
{"reaction": "O=C1CCC([N+](=O)[O-])CC1Br + CN ⇌ CN=C1CCC([N+](=O)[O-])CC1Br + O", "type": "imine formation with methylamine", "delta_h_kj_per_mol": -1}
{"reaction": "O=C1CCC([N+](=O)[O-])CC1Br + 3 [H][H] ⇌ NC1CCC(=O)C(Br)C1 + 2 O", "type": "reduction of the nitro group with hydrogen", "delta_h_kj_per_mol": -439}
{"reaction": "O=C1CCC([N+](=O)[O-])CC1C(F)(F)F + O ⇌ O=[N+]([O-])C1CCC(O)(O)C(C(F)(F)F)C1", "type": "hydration of the carbonyl group", "delta_h_kj_per_mol": -36}
{"reaction": "O=C1CCC([N+](=O)[O-])CC1C(F)(F)F + ClCl ⇌ O=C1C(Cl)CC([N+](=O)[O-])CC1C(F)(F)F + Cl", "type": "chlorination of a saturated carbon", "delta_h_kj_per_mol": -105}
{"reaction": "O=C1CCC([N+](=O)[O-])CC1C1CC1 + ClCl ⇌ O=C1C(Cl)CC([N+](=O)[O-])CC1C1CC1 + Cl", "type": "chlorination of a saturated carbon", "delta_h_kj_per_mol": -116}
{"reaction": "O=C1CCC([N+](=O)[O-])CC1C1CC1 + ClCl ⇌ O=C1CCC([N+](=O)[O-])C(Cl)C1C1CC1 + Cl", "type": "chlorination of a saturated carbon", "delta_h_kj_per_mol": -116}